## Computed conformers (isolated molecules, atoms numbered as in the SMILES, hydrogens last, from a machine-learned potential, ±0.4 kJ/mol)

### COCC(=O)[C@H]1C[C@H](O)[C@@H](N)[C@@H]1P(C)C

conformer: shape | energy above the lowest (kJ/mol)
1: C1-O2-C3-C4 -75°; O2-C3-C4-O5 86°; C3-C4-C6-C7 -74°; C7-C8-O9-H25 -74°; C8-C10-N11-H27 -70° | 0.0
2: C1-O2-C3-C4 72°; O2-C3-C4-O5 6°; C3-C4-C6-C7 89°; C7-C8-O9-H25 169°; C8-C10-N11-H27 -66° | 1.4
3: C1-O2-C3-C4 72°; O2-C3-C4-O5 -151°; C3-C4-C6-C7 85°; C7-C8-O9-H25 61°; C8-C10-N11-H27 167° | 1.6
4: C1-O2-C3-C4 -74°; O2-C3-C4-O5 0°; C3-C4-C6-C7 136°; C7-C8-O9-H25 62°; C8-C10-N11-H27 60° | 2.8
5: C1-O2-C3-C4 77°; O2-C3-C4-O5 -9°; C3-C4-C6-C7 166°; C7-C8-O9-H25 79°; C8-C10-N11-H27 -170° | 4.8

### COCC(=O)C1CSCCCSC1

1: C1-O2-C3-C4 -176°; O2-C3-C4-O5 -169°; C3-C4-C6-C7 66° | 0.0
2: C1-O2-C3-C4 76°; O2-C3-C4-O5 -148°; C3-C4-C6-C7 54° | 3.4
3: C1-O2-C3-C4 -76°; O2-C3-C4-O5 9°; C3-C4-C6-C7 89° | 5.5
4: C1-O2-C3-C4 175°; O2-C3-C4-O5 158°; C3-C4-C6-C7 -45° | 6.2
5: C1-O2-C3-C4 -177°; O2-C3-C4-O5 -161°; C3-C4-C6-C7 -78° | 10.2

### COCC(=O)[C@H]1N[C@H]2[C@H]3N[C@H](C#N)C[C@H](CCO)[C@]23N1

1: C1-O2-C3-C4 174°; O2-C3-C4-O5 138°; C3-C4-C6-N7 -171°; C14-C15-C16-C17 174°; C15-C16-C17-O18 -178° | 0.0
2: C1-O2-C3-C4 -75°; O2-C3-C4-O5 -2°; C3-C4-C6-N7 -171°; C14-C15-C16-C17 70°; C15-C16-C17-O18 -66°; hydrogen bond N7-H···O5 2.20 Å | 0.7
3: C1-O2-C3-C4 -75°; O2-C3-C4-O5 -1°; C3-C4-C6-N7 -171°; C14-C15-C16-C17 64°; C15-C16-C17-O18 -179°; hydrogen bond N7-H···O5 2.20 Å | 0.8
4: C1-O2-C3-C4 172°; O2-C3-C4-O5 138°; C3-C4-C6-N7 -170°; C14-C15-C16-C17 72°; C15-C16-C17-O18 -65°; hydrogen bond N7-H···O5 2.20 Å | 1.4
5: C1-O2-C3-C4 -69°; O2-C3-C4-O5 134°; C3-C4-C6-N7 -10°; C14-C15-C16-C17 175°; C15-C16-C17-O18 -61°; hydrogen bond N7-H···O2 2.07 Å | 21.7

### COCC(=O)N(C(C)=O)c1[nH]ncc1CC(=O)c1ncccc1Cl

1: C1-O2-C3-C4 -175°; O2-C3-C4-O5 -108°; C3-C4-N6-C7 -171°; C4-N6-C7-C8 17°; C4-N6-C10-N11 -82° | 0.0
2: C1-O2-C3-C4 82°; O2-C3-C4-O5 -18°; C3-C4-N6-C7 17°; C4-N6-C7-C8 -171°; C4-N6-C10-N11 72° | 1.1
3: C1-O2-C3-C4 -159°; O2-C3-C4-O5 -134°; C3-C4-N6-C7 31°; C4-N6-C7-C8 -174°; C4-N6-C10-N11 108° | 4.4
4: C1-O2-C3-C4 78°; O2-C3-C4-O5 -3°; C3-C4-N6-C7 -2°; C4-N6-C7-C8 -171°; C4-N6-C10-N11 -107° | 8.5
5: C1-O2-C3-C4 -180°; O2-C3-C4-O5 4°; C3-C4-N6-C7 2°; C4-N6-C7-C8 169°; C4-N6-C10-N11 115° | 11.3

### COCC(=O)N[C@H]1C[C@H]1CN[C@H]1OC[C@@H]2OCC[C@H]12

1: C1-O2-C3-C4 180°; O2-C3-C4-O5 180°; C3-C4-N6-C7 174°; C4-N6-C7-C8 -163°; C8-C9-C10-N11 140° | 0.0
2: C1-O2-C3-C4 82°; O2-C3-C4-O5 -164°; C3-C4-N6-C7 -178°; C4-N6-C7-C8 -144°; C8-C9-C10-N11 -81° | 9.2
3: C1-O2-C3-C4 84°; O2-C3-C4-O5 -165°; C3-C4-N6-C7 -178°; C4-N6-C7-C8 -152°; C8-C9-C10-N11 153°; hydrogen bond N11-H···O5 2.10 Å | 9.5
4: C1-O2-C3-C4 177°; O2-C3-C4-O5 156°; C3-C4-N6-C7 172°; C4-N6-C7-C8 -153°; C8-C9-C10-N11 23° | 10.2

### COCC(=O)N[C@H]1C[C@@H]1CN[C@H]1OC[C@@H]2OCC[C@@H]12

1: C1-O2-C3-C4 -83°; O2-C3-C4-O5 166°; C3-C4-N6-C7 -176°; C4-N6-C7-C8 -144°; C8-C9-C10-N11 -161° | 0.0
2: C1-O2-C3-C4 -180°; O2-C3-C4-O5 -178°; C3-C4-N6-C7 -178°; C4-N6-C7-C8 -151°; C8-C9-C10-N11 -54° | 6.1
3: C1-O2-C3-C4 180°; O2-C3-C4-O5 -180°; C3-C4-N6-C7 -176°; C4-N6-C7-C8 -143°; C8-C9-C10-N11 76° | 14.8
4: C1-O2-C3-C4 84°; O2-C3-C4-O5 -168°; C3-C4-N6-C7 175°; C4-N6-C7-C8 69°; C8-C9-C10-N11 -153° | 15.6
5: C1-O2-C3-C4 -180°; O2-C3-C4-O5 -177°; C3-C4-N6-C7 -177°; C4-N6-C7-C8 -146°; C8-C9-C10-N11 73° | 16.1